Calculated electron affinities of radicals (isolated molecules, 298.15 K, from a machine-learned potential, ±0.5 kcal/mol)

radical: anion | electron affinity (kcal/mol)
COc1nc([S])c[nH]1: COc1nc([S-])c[nH]1 | 41.7
COC1=NC(S)=C[N]1: COc1nc(S)c[n-]1 | 54.0
COC1=NC=C[N]1: COc1ncc[n-]1 | 51.5
CSC1=C[N]C(C)=N1: CSc1c[n-]c(C)n1 | 53.8
CSc1nc([NH])c[nH]1: CSc1nc([NH-])c[nH]1 | 24.5
CSC1=NC(N)=C[N]1: CSc1nc(N)c[n-]1 | 43.8
CSc1nc([O])c[nH]1: CSc1nc([O-])c[nH]1 | 38.4
CSC1=NC(O)=C[N]1: CSc1nc(O)c[n-]1 | 48.9
CC1=C[N]C(CO)=N1: Cc1c[n-]c(CO)n1 | 61.1
Cc1c[nH]c(C[O])n1: Cc1c[nH]c(C[O-])n1 | 57.1